# Isomers of C3H8FNO2S, computed (isolated molecules, 298.15 K, ±0.8 kJ/mol)

isomer: relative enthalpy (kJ/mol)
- C[S@@](=O)[C@](N)(O)CF: 0.0
- C[S@@](=O)[C@@](N)(O)CF: 4.0